**Computed geometry (isolated molecules, Å, at the energy minimum)**

20
C5H13OP
H -2.456 2.336 -1.565
H 1.315 -2.808 0.462
H 0.771 -2.637 2.144
C -1.492 2.533 -1.085
H -1.265 -1.432 0.911
H -2.480 0.236 -0.435
C -0.699 -0.776 0.246
H -0.549 -1.308 -0.697
C 1.402 -2.205 1.368
P 0.922 -0.455 1.073
C 1.995 -0.122 -0.378
H -0.883 3.147 -1.742
O -0.790 1.335 -0.850
C -1.509 0.479 0.013
H 1.740 0.846 -0.802
H -1.672 3.074 -0.150
H 3.035 -0.101 -0.051
H 2.434 -2.244 1.716
H 1.880 -0.889 -1.146
H -1.698 0.991 0.966

Structure: COCCP(C)C